Relaxed molecules, calculated positions (Å). Atoms in the order of the SMILES, hydrogens last

## N#CC[C@H](O)c1ccc(F)cc1

Positions:
N1 0.028 3.474 -0.046
C2 0.801 2.634 0.134
C3 1.747 1.554 0.400
C4 1.069 0.385 1.122
O5 2.134 -0.502 1.421
C6 -0.003 -0.257 0.279
C7 -1.344 0.051 0.493
C8 -2.338 -0.505 -0.304
C9 -1.963 -1.374 -1.311
F10 -2.915 -1.922 -2.082
C11 -0.640 -1.702 -1.553
C12 0.340 -1.134 -0.750
H13 2.170 1.199 -0.539
H14 2.559 1.931 1.020
H15 0.615 0.766 2.041
H16 1.760 -1.294 1.813
H17 -1.618 0.736 1.284
H18 -3.382 -0.277 -0.153
H19 -0.397 -2.385 -2.353
H20 1.380 -1.379 -0.918

## N=C(CB(O)O)OCc1ccc(F)cc1

Positions:
N1 -2.668 -1.690 -0.421
C2 -2.271 -0.552 -0.028
C3 -3.017 0.518 0.706
B4 -2.341 0.994 2.062
O5 -3.167 1.397 3.066
O6 -0.997 1.045 2.244
O7 -0.987 -0.165 -0.256
C8 -0.155 -1.120 -0.941
C9 1.235 -0.570 -0.943
C10 2.049 -0.727 0.178
C11 3.331 -0.194 0.210
C12 3.783 0.494 -0.902
F13 5.024 1.006 -0.885
C14 3.007 0.667 -2.033
C15 1.725 0.131 -2.042
H16 -3.642 -1.820 -0.172
H17 -4.043 0.199 0.879
H18 -3.058 1.398 0.055
H19 -2.670 1.701 3.829
H20 -0.534 0.741 1.456
H21 -0.219 -2.075 -0.422
H22 -0.542 -1.258 -1.950
H23 1.679 -1.275 1.035
H24 3.976 -0.307 1.069
H25 3.405 1.210 -2.878
H26 1.099 0.257 -2.916

## CS[C@H]1C=C(CC(C)=O)C1

Positions:
C1 1.328 -2.612 0.403
S2 -0.290 -3.382 0.589
C3 -1.349 -1.925 0.615
C4 -0.909 -0.738 1.439
C5 -0.869 0.094 0.388
C6 -0.520 1.526 0.211
C7 0.706 1.735 -0.665
C8 1.041 3.167 -0.991
O9 1.369 0.809 -1.072
C10 -1.299 -0.958 -0.613
H11 1.350 -1.923 -0.439
H12 1.619 -2.083 1.308
H13 2.030 -3.421 0.220
H14 -2.345 -2.306 0.840
H15 -0.700 -0.625 2.494
H16 -1.349 2.081 -0.237
H17 -0.325 1.999 1.177
H18 1.091 3.763 -0.080
H19 0.251 3.593 -1.611
H20 1.987 3.215 -1.522
H21 -2.262 -0.788 -1.097
H22 -0.555 -1.221 -1.361

## C=CCC/C(CC(C)=O)=N/C

Positions:
C1 -0.314 2.256 1.695
C2 0.829 1.575 1.629
C3 0.999 0.133 1.996
C4 1.713 -0.714 0.929
C5 0.823 -1.157 -0.201
C6 0.208 -0.086 -1.069
C7 -1.220 0.270 -0.680
C8 -1.812 1.448 -1.407
O9 -1.842 -0.359 0.145
N10 0.640 -2.407 -0.358
C11 -0.234 -2.853 -1.434
H12 -0.356 3.308 1.452
H13 -1.235 1.774 2.000
H14 1.732 2.094 1.315
H15 1.608 0.090 2.903
H16 0.031 -0.309 2.237
H17 2.553 -0.140 0.526
H18 2.113 -1.618 1.382
H19 0.798 0.830 -1.037
H20 0.182 -0.405 -2.114
H21 -1.794 1.269 -2.483
H22 -1.211 2.336 -1.212
H23 -2.833 1.612 -1.075
H24 -0.312 -3.935 -1.393
H25 -1.235 -2.432 -1.338
H26 0.169 -2.582 -2.413